Calculated geometry of CC(C)C[C@@](COCCBr)(C(=O)O)[C@@H]1CNCC[C@H]1P(C)C, C16H31BrNO3P (gas phase, Å, at the energy minimum)

Rotational constants (GHz): 0.276, 0.134, 0.106

53
CC(C)C[C@@](COCCBr)(C(=O)O)[C@@H]1CNCC[C@H]1P(C)C
C -0.7470 2.3850 2.9594
C 0.5207 2.4721 2.1169
C 1.7385 2.5998 3.0269
C 0.7602 1.2899 1.1677
C -0.3304 0.8992 0.1341
C -1.2615 -0.0829 0.8478
O -2.4152 -0.3957 0.0747
C -3.2840 -1.2817 0.7476
C -4.5374 -1.4381 -0.0680
Br -5.5039 0.2408 -0.1706
C -1.0102 2.1823 -0.3667
O -0.3552 3.1278 -0.7191
O -2.3469 2.2227 -0.4262
C 0.3586 0.2870 -1.1302
C -0.5853 0.1571 -2.3500
N -0.0661 -0.7393 -3.3721
C -0.0046 -2.1183 -2.8866
C 0.1938 -2.2157 -1.3646
C 1.0678 -1.0640 -0.8575
P 2.7427 -1.1183 -1.6741
C 3.3565 -2.7099 -0.9878
C 3.6847 0.0145 -0.5775
H -0.7944 3.2334 3.6420
H -1.6528 2.4107 2.3534
H -0.7568 1.4756 3.5656
H 0.4577 3.3729 1.5062
H 2.6569 2.6958 2.4473
H 1.8358 1.7206 3.6682
H 1.6523 3.4745 3.6710
H 1.6721 1.5154 0.6168
H 0.9807 0.4026 1.7732
H -1.5855 0.3358 1.8027
H -0.7076 -1.0026 1.0603
H -2.8002 -2.2611 0.8528
H -3.5174 -0.9008 1.7467
H -5.2095 -2.1581 0.3870
H -4.3112 -1.7262 -1.0896
H -2.7179 1.3389 -0.2571
H 1.1094 1.0335 -1.4076
H -0.7465 1.1422 -2.7873
H -1.5599 -0.2212 -2.0466
H 0.8664 -0.4422 -3.6305
H 0.8124 -2.6191 -3.4068
H -0.9253 -2.6374 -3.1638
H 0.6228 -3.1836 -1.1019
H -0.7791 -2.1607 -0.8706
H 1.2521 -1.1868 0.2148
H 3.1808 -2.7828 0.0879
H 4.4280 -2.7805 -1.1737
H 2.8783 -3.5515 -1.4859
H 3.5313 -0.2121 0.4794
H 4.7441 -0.0899 -0.8110
H 3.4073 1.0501 -0.7672